Reaction thermochemistry, computed (gas phase, 298.15 K, ±0.4 to 1.2 kcal/mol)

reaction: type; heat of reaction (kcal/mol); Gibbs energy of reaction (kcal/mol)
O=Cc1nc2ccc(Br)cc2[nH]1 + O[N+](=O)[O-] -> O=Cc1nc2c([N+](=O)[O-])cc(Br)cc2[nH]1 + O: nitration of the aromatic ring with nitric acid; -23.3; -22.0
O=Cc1nc2ccc(Br)cc2[nH]1 + ClCl -> O=Cc1nc2ccc(Br)c(Cl)c2[nH]1 + Cl: chlorination of the aromatic ring; -27.4; -26.9
COC1CCC2SCOC2(NC(=O)c2ccc3ccsc3c2)CC1 + OO -> COC1CCC2S(=O)COC2(NC(=O)c2ccc3ccsc3c2)CC1 + O: oxidation of the sulfur atom with hydrogen peroxide; -50.5; -49.1
COC1CCC2SCOC2(NC(=O)c2ccc3ccsc3c2)CC1 + C -> COC1CCC2SCOC2(NC=O)CC1 + Cc1ccc2ccsc2c1: exchange of groups with methane; 9.7; 5.1
NC(CO)C(=O)NCS -> NC(C=O)C(=O)NCS + [H][H]: loss of hydrogen from the alcohol; 18.8; 9.6
NC(CO)C(=O)NCS + ClCl -> NC(CO)C(=O)NC(S)Cl + Cl: chlorination of a saturated carbon; -26.7; -26.4
CC(=O)c1cscc1C(=O)O + NO -> CC(=NO)c1cscc1C(=O)O + O: oxime formation; -9.3; -7.9
CC(=O)c1cscc1C(=O)O + CO -> COC(C)(O)c1cscc1C(=O)O: addition of methanol to the carbonyl group; -7.9; 5.4
CN(C)C(Cl)CCOC(F)(F)F + O -> CN(C)C(O)CCOC(F)(F)F + Cl: exchange of chlorine for hydroxyl; 6.1; 6.8
CN(C)C(Cl)CCOC(F)(F)F + ClCl -> CN(C)C(Cl)(Cl)CCOC(F)(F)F + Cl: chlorination of a saturated carbon; -24.5; -23.5
C#CCC=CO + Br -> C#CCCC(O)Br: addition of hydrogen bromide to the C=C bond; -18.7; -7.3
C#CCC=CO + [H][H] -> C#CCCCO: hydrogenation of the C=C bond; -26.7; -18.3